Calculated reaction enthalpies from bond strengths (isolated molecules, 298.15 K, bond dissociation enthalpies in kJ/mol, machine-learned potential, ±2 kJ/mol):

NCC1CCN(N)CC1 + C -> CN + CC1CCN(N)CC1
Broken: N-C in NCC1CCN(N)CC1 358.9, C-H in C 438.0
Formed: N-C in CN 352.4, C-H in CC1CCN(N)CC1 427.0
ΔH = 796.9 - 779.4 = 17.5 kJ/mol

NCC1CCN(O)CC1 + C -> CO + NCC1CCNCC1
Broken: O-N in NCC1CCN(O)CC1 265.6, C-H in C 438.0
Formed: O-C in CO 384.1, N-H in NCC1CCNCC1 398.1
ΔH = 703.6 - 782.2 = -78.6 kJ/mol